Conformers, computed (isolated molecules, atoms numbered as in the SMILES, hydrogens last, from a machine-learned potential, ±0.4 kJ/mol)

**CCO[C@](CF)(C(C)=O)[C@@]12CC[C@]1(Oc1nnno1)NCSC2**

conformer: shape | ΔE (kJ/mol)
- 1: C1-C2-O3-C4 -173°; C2-O3-C4-C5 12°; O3-C4-C5-F6 -68°; O3-C4-C7-C8 5°; O3-C4-C10-C11 -170° | 0.00
- 2: C1-C2-O3-C4 169°; C2-O3-C4-C5 67°; O3-C4-C5-F6 173°; O3-C4-C7-C8 122°; O3-C4-C10-C11 58° | 7.95
- 3: C1-C2-O3-C4 173°; C2-O3-C4-C5 56°; O3-C4-C5-F6 37°; O3-C4-C7-C8 142°; O3-C4-C10-C11 66° | 10.33
- 4: C1-C2-O3-C4 -112°; C2-O3-C4-C5 59°; O3-C4-C5-F6 49°; O3-C4-C7-C8 -27°; O3-C4-C10-C11 -54° | 11.34
- 5: C1-C2-O3-C4 -166°; C2-O3-C4-C5 173°; O3-C4-C5-F6 -176°; O3-C4-C7-C8 61°; O3-C4-C10-C11 73° | 12.80

**CCO[C@](CF)(C(C)=O)[C@@]12CC[C@@]1(Oc1nnno1)NCSC2**

- 1: C1-C2-O3-C4 164°; C2-O3-C4-C5 47°; O3-C4-C5-F6 41°; O3-C4-C7-C8 -30°; O3-C4-C10-C11 -59°; C4 on C10 axial; C11 on C10 equatorial; C12 on C13 equatorial; O14 on C13 axial; hydrogen bond N20-H···N16 2.29 Å | 0.00
- 2: C1-C2-O3-C4 164°; C2-O3-C4-C5 43°; O3-C4-C5-F6 60°; O3-C4-C7-C8 -29°; O3-C4-C10-C11 -9°; C4 on C10 axial; C11 on C10 equatorial; C12 on C13 equatorial; O14 on C13 axial; hydrogen bond N20-H···N16 2.29 Å | 2.10
- 3: C1-C2-O3-C4 165°; C2-O3-C4-C5 59°; O3-C4-C5-F6 -76°; O3-C4-C7-C8 149°; O3-C4-C10-C11 -52°; C4 on C10 axial; C11 on C10 equatorial; C12 on C13 equatorial; O14 on C13 axial | 16.00
- 4: C1-C2-O3-C4 75°; C2-O3-C4-C5 28°; O3-C4-C5-F6 60°; O3-C4-C7-C8 -38°; O3-C4-C10-C11 -46°; C4 on C10 axial; C11 on C10 equatorial; C12 on C13 equatorial; O14 on C13 axial; hydrogen bond N20-H···N16 2.27 Å | 16.11